## Calculated tautomeric equilibria (isolated molecules, 298.15 K, machine-learned potential, ±0.018 eV)

tautomer A: tautomer B | ΔH (A to B) (eV) | ΔG (A to B) (eV) | B at equilibrium (%)
- CSC(=O)C(O)OCBr: CSC(O)C(=O)OCBr | -0.107 | -0.110 | 99
- CSC(O)=C(O)OCBr: CSC(O)C(=O)OCBr | -0.927 | -0.925 | >99